Enthalpies of homolysis, computed (isolated molecules, 298.15 K, some bonds left out, ±2 kJ/mol)

**CC(C)(C)C1CCN(CO)C1**

| bond | radicals formed | enthalpy of homolysis (kJ/mol) |
| --- | --- | --- |
| O-H | CC(C)(C)C1CCN(C[O])C1 + [H] (hydrogen atom) | 439 |
| C-H | [CH2]C(C)(C)C1CCN(CO)C1 + [H] (hydrogen atom) | 424 |
| C-H | CC(C)(C)C1[CH]CN(CO)C1 + [H] (hydrogen atom) | 407 |
| C-H | CC(C)(C)[C]1CCN(CO)C1 + [H] (hydrogen atom) | 399 |
| C-H | CC(C)(C)C1CCN([CH]O)C1 + [H] (hydrogen atom) | 391 |
| C-H | CC(C)(C)C1C[CH]N(CO)C1 + [H] (hydrogen atom) | 379 |
| C-H | CC(C)(C)C1[CH]N(CO)CC1 + [H] (hydrogen atom) | 377 |
| C-O | [CH2]N1CCC(C(C)(C)C)C1 + [OH] (hydroxyl radical) | 376 |
| C-C | [CH3] (methyl radical) + C[C](C)C1CCN(CO)C1 | 362 |
| C-C | C[C](C)C (tert-butyl radical) + OCN1C[CH]CC1 | 348 |
| C-N | CC(C)(C)C1CC[N]C1 + [CH2]O | 332 |

**CC(C)(C)C1CCN(S(C)(=O)=O)C1**

| bond | radicals formed | enthalpy of homolysis (kJ/mol) |
| --- | --- | --- |
| C-H | [CH2]S(=O)(=O)N1CCC(C(C)(C)C)C1 + [H] (hydrogen atom) | 431 |
| C-H | [CH2]C(C)(C)C1CCN(S(C)(=O)=O)C1 + [H] (hydrogen atom) | 426 |
| C-H | CC(C)(C)C1[CH]CN(S(C)(=O)=O)C1 + [H] (hydrogen atom) | 408 |
| C-H | CC(C)(C)[C]1CCN(S(C)(=O)=O)C1 + [H] (hydrogen atom) | 401 |
| C-H | CC(C)(C)C1C[CH]N(S(C)(=O)=O)C1 + [H] (hydrogen atom) | 388 |
| C-H | CC(C)(C)C1[CH]N(S(C)(=O)=O)CC1 + [H] (hydrogen atom) | 385 |
| C-C | [CH3] (methyl radical) + C[C](C)C1CCN(S(C)(=O)=O)C1 | 364 |
| C-C | C[C](C)C (tert-butyl radical) + CS(=O)(=O)N1C[CH]CC1 | 352 |
| C-S | CC(C)(C)C1CCN([S](=O)=O)C1 + [CH3] (methyl radical) | 305 |
| N-S | CC(C)(C)C1CC[N]C1 + C[S](=O)=O | 293 |

**CC(C)(C)C1CCN(S)C1**

| bond | radicals formed | enthalpy of homolysis (kJ/mol) |
| --- | --- | --- |
| C-H | [CH2]C(C)(C)C1CCN(S)C1 + [H] (hydrogen atom) | 428 |
| C-H | CC(C)(C)C1[CH]CN(S)C1 + [H] (hydrogen atom) | 408 |
| C-H | CC(C)(C)[C]1CCN(S)C1 + [H] (hydrogen atom) | 400 |
| C-H | CC(C)(C)C1C[CH]N(S)C1 + [H] (hydrogen atom) | 385 |
| C-H | CC(C)(C)C1[CH]N(S)CC1 + [H] (hydrogen atom) | 382 |
| C-C | [CH3] (methyl radical) + C[C](C)C1CCN(S)C1 | 364 |
| C-C | C[C](C)C (tert-butyl radical) + SN1C[CH]CC1 | 349 |
| S-H | CC(C)(C)C1CCN([S])C1 + [H] (hydrogen atom) | 287 |
| N-S | CC(C)(C)C1CC[N]C1 + [SH] (sulfanyl radical) | 252 |

**CC(C)(C)C1CCN([N+](=O)[O-])C1**

| bond | radicals formed | enthalpy of homolysis (kJ/mol) |
| --- | --- | --- |
| C-H | [CH2]C(C)(C)C1CCN([N+](=O)[O-])C1 + [H] (hydrogen atom) | 426 |
| C-H | CC(C)(C)C1[CH]CN([N+](=O)[O-])C1 + [H] (hydrogen atom) | 410 |
| C-H | CC(C)(C)[C]1CCN([N+](=O)[O-])C1 + [H] (hydrogen atom) | 402 |
| C-H | CC(C)(C)C1C[CH]N([N+](=O)[O-])C1 + [H] (hydrogen atom) | 385 |
| C-H | CC(C)(C)C1[CH]N([N+](=O)[O-])CC1 + [H] (hydrogen atom) | 382 |
| C-C | [CH3] (methyl radical) + C[C](C)C1CCN([N+](=O)[O-])C1 | 364 |
| C-C | C[C](C)C (tert-butyl radical) + O=[N+]([O-])N1C[CH]CC1 | 353 |
| N-N | CC(C)(C)C1CC[N]C1 + O=[N+][O-] | 199 |

**CC(C)(C)C1CCN(c2ccccc2)C1**

| bond | radicals formed | enthalpy of homolysis (kJ/mol) |
| --- | --- | --- |
| C-H | CC(C)(C)C1CCN(c2cc[c]cc2)C1 + [H] (hydrogen atom) | 476 |
| C-H | CC(C)(C)C1CCN(c2[c]cccc2)C1 + [H] (hydrogen atom) | 470 |
| C-H | CC(C)(C)C1CCN(c2c[c]ccc2)C1 + [H] (hydrogen atom) | 469 |
| C-H | [CH2]C(C)(C)C1CCN(c2ccccc2)C1 + [H] (hydrogen atom) | 425 |
| C-H | CC(C)(C)C1[CH]CN(c2ccccc2)C1 + [H] (hydrogen atom) | 409 |
| C-N | CC(C)(C)C1CC[N]C1 + [c]1ccccc1 (phenyl radical) | 403 |
| C-H | CC(C)(C)[C]1CCN(c2ccccc2)C1 + [H] (hydrogen atom) | 401 |
| C-H | CC(C)(C)C1C[CH]N(c2ccccc2)C1 + [H] (hydrogen atom) | 375 |
| C-H | CC(C)(C)C1[CH]N(c2ccccc2)CC1 + [H] (hydrogen atom) | 371 |
| C-C | [CH3] (methyl radical) + C[C](C)C1CCN(c2ccccc2)C1 | 362 |
| C-C | C[C](C)C (tert-butyl radical) + [CH]1CCN(c2ccccc2)C1 | 351 |

**CC(C)(C)N1CCC(Br)C1**

| bond | radicals formed | enthalpy of homolysis (kJ/mol) |
| --- | --- | --- |
| C-H | [CH2]C(C)(C)N1CCC(Br)C1 + [H] (hydrogen atom) | 426 |
| C-H | CC(C)(C)N1CC[C](Br)C1 + [H] (hydrogen atom) | 402 |
| C-H | CC(C)(C)N1C[CH]C(Br)C1 + [H] (hydrogen atom) | 396 |
| C-H | CC(C)(C)N1[CH]CC(Br)C1 + [H] (hydrogen atom) | 375 |
| C-C | [CH3] (methyl radical) + C[C](C)N1CCC(Br)C1 | 336 |
| C-N | C[C](C)C (tert-butyl radical) + BrC1CC[N]C1 | 310 |
| C-Br | CC(C)(C)N1C[CH]CC1 + [Br] (bromine atom) | 288 |

**CC(C)(C)N1CCC(C#N)C1**

| bond | radicals formed | enthalpy of homolysis (kJ/mol) |
| --- | --- | --- |
| C-C | CC(C)(C)N1C[CH]CC1 + [C]#N | 496 |
| C-H | [CH2]C(C)(C)N1CCC(C#N)C1 + [H] (hydrogen atom) | 426 |
| C-H | CC(C)(C)N1C[CH]C(C#N)C1 + [H] (hydrogen atom) | 412 |
| C-H | CC(C)(C)N1[CH]C(C#N)CC1 + [H] (hydrogen atom) | 375 |
| C-H | CC(C)(C)N1[CH]CC(C#N)C1 + [H] (hydrogen atom) | 375 |
| C-H | CC(C)(C)N1CC[C](C#N)C1 + [H] (hydrogen atom) | 372 |
| C-C | [CH3] (methyl radical) + C[C](C)N1CCC(C#N)C1 | 339 |
| C-N | C[C](C)C (tert-butyl radical) + N#CC1CC[N]C1 | 315 |

**CC(C)(C)N1CCC(C(=O)O)C1**

| bond | radicals formed | enthalpy of homolysis (kJ/mol) |
| --- | --- | --- |
| C-O | CC(C)(C)N1CCC([C]=O)C1 + [OH] (hydroxyl radical) | 462 |
| O-H | CC(C)(C)N1CCC(C([O])=O)C1 + [H] (hydrogen atom) | 460 |
| C-H | [CH2]C(C)(C)N1CCC(C(=O)O)C1 + [H] (hydrogen atom) | 433 |
| C-H | CC(C)(C)N1C[CH]C(C(=O)O)C1 + [H] (hydrogen atom) | 409 |
| C-C | CC(C)(C)N1C[CH]CC1 + O=[C]O | 385 |
| C-H | CC(C)(C)N1[CH]CC(C(=O)O)C1 + [H] (hydrogen atom) | 382 |
| C-H | CC(C)(C)N1CC[C](C(=O)O)C1 + [H] (hydrogen atom) | 380 |
| C-H | CC(C)(C)N1[CH]C(C(=O)O)CC1 + [H] (hydrogen atom) | 379 |
| C-C | [CH3] (methyl radical) + C[C](C)N1CCC(C(=O)O)C1 | 345 |
| C-N | C[C](C)C (tert-butyl radical) + O=C(O)C1CC[N]C1 | 319 |